Calculated forces (hartree/bohr, ±0.00018) and positions (bohr), distorted molecules. Atoms in the order of the SMILES, hydrogens last

## C#C[C@@H](C=C)OC(=O)CB(O)O

Energy above the relaxed shape: 0.0104 hartree

21
forces, positions
C -0.0001 0.0002 -0.0007 -5.943 -1.638 -1.065
C -0.0092 -0.0188 0.0010 -4.466 -0.152 -0.177
C 0.0100 0.0718 -0.0582 -2.718 1.503 1.071
C -0.0028 -0.0079 0.0185 -3.559 2.460 3.534
C -0.0004 0.0021 0.0044 -2.199 2.239 5.632
O 0.0103 -0.0166 0.0132 -0.230 0.571 1.151
C -0.0026 0.0018 -0.0025 1.145 0.563 -0.983
O -0.0005 -0.0004 0.0005 0.403 1.479 -2.943
C -0.0003 0.0008 0.0003 3.660 -0.675 -0.637
B -0.0003 0.0002 -0.0008 4.544 -2.258 -3.029
O 0.0005 -0.0005 0.0007 3.654 -1.805 -5.385
O -0.0001 0.0002 0.0002 6.315 -4.079 -2.643
H -0.0004 0.0005 -0.0011 -7.234 -2.949 -1.862
H -0.0054 -0.0338 0.0261 -2.587 3.310 -0.295
H 0.0009 -0.0006 -0.0017 -5.441 3.262 3.579
H 0.0012 0.0020 -0.0001 -2.954 2.871 7.419
H -0.0006 -0.0011 0.0001 -0.330 1.426 5.612
H 0.0000 -0.0001 0.0003 3.704 -1.775 1.095
H 0.0002 0.0001 0.0001 5.038 0.851 -0.411
H -0.0003 0.0003 -0.0002 2.400 -0.478 -5.346
H 0.0001 -0.0001 -0.0002 6.783 -4.889 -4.196

Bond to hydrogen, length, relaxed length, force on H away from its neighbour:
C1–H13 2.005 2.005 0.0004
C3–H14 2.269 2.062 -0.0429
C4–H15 2.046 2.046 -0.0011
C5–H16 2.040 2.040 0.0001
C5–H17 2.038 2.038 -0.0001
C9–H18 2.052 2.052 0.0003
C9–H19 2.068 2.068 0.0002
O11–H20 1.826 1.826 0.0004
O12–H21 1.813 1.813 0.0002

## CP(C)N(C(=O)O)C(=O)O

Energy above the relaxed shape: 0.1554 hartree

18
forces, positions
C 0.0389 0.1739 -0.1354 1.232 -4.035 -0.072
P -0.0388 -0.0814 0.0645 0.133 -1.085 1.558
C 0.1179 -0.1694 -0.1674 -3.493 -1.499 1.528
N -0.0311 -0.0036 -0.1020 0.802 1.520 0.048
C -0.0691 -0.0826 -0.0600 -0.034 1.794 -2.546
O 0.0630 0.0712 0.0622 -1.361 0.023 -3.631
O -0.0138 -0.0219 -0.0056 0.398 3.801 -3.942
C -0.0376 -0.2015 0.1915 2.178 3.416 1.050
O 0.0808 0.2690 -0.1626 2.742 5.151 0.157
O -0.0052 -0.0082 -0.0101 2.841 3.045 3.511
H 0.0235 -0.0125 0.0340 0.120 -3.857 -1.995
H -0.0428 -0.0177 0.0164 3.362 -3.623 -0.635
H -0.0232 -0.1157 0.0710 0.875 -5.594 0.727
H -0.0943 0.1972 0.0959 -4.100 -0.065 2.155
H -0.0053 -0.0203 0.0192 -3.954 -3.196 2.431
H 0.0116 0.0036 0.0473 -4.087 -1.682 -0.632
H 0.0254 0.0297 0.0238 1.459 4.930 -3.110
H 0.0002 -0.0099 0.0174 2.181 1.372 3.863

Bond to hydrogen, length, relaxed length, force on H away from its neighbour:
C1–H11 2.228 2.050 -0.0421
C1–H12 2.241 2.059 -0.0480
C1–H13 1.788 2.060 0.1373
C3–H14 1.679 2.056 0.2384
C3–H15 1.977 2.061 0.0274
C3–H16 2.248 2.052 -0.0488
O7–H17 1.759 1.871 0.0457
O10–H18 1.833 1.850 0.0123